Enthalpies of isomers, calculated (isolated molecules, 298.15 K, ±0.2 kcal/mol):

C6H7BrO3

isomer: enthalpy above the lowest of these (kcal/mol)
CC(=O)/C=C/C(=O)OCBr: 0.0
CC(=O)/C=C\C(=O)OCBr: 3.3

C9H16F3NO2S2

CN(CC(F)(F)F)[C@H]1CCS[C@H](S(C)(=O)=O)C1: 0.0
CN(CC(F)(F)F)[C@H]1CCS[C@@H](S(C)(=O)=O)C1: 4.4

C6H12N2OS

N[C@H]1CC[C@H](/C=N/O)SC1: 0.0
N[C@H]1CC[C@@H](/C=N/O)SC1: 0.1
N[C@H]1CC[C@H](/C=N\O)SC1: 0.4

C12H14

C=C[C@H]1C[C@H]1c1ccc(C)cc1: 0.0
C=C[C@H]1C[C@@H]1c1ccc(C)cc1: 0.5